# Reaction energies (calculated, gas phase, 298.15 K, ±2 kJ/mol)

reaction	type	reaction enthalpy (kJ/mol)	ΔG (kJ/mol)	log10 K
CC(C)C=NO + ClCl ⇌ CC(C)(Cl)C=NO + Cl	chlorination of a saturated carbon	-131.0	-126.7	22.2
CC(C)C=NO + C ⇌ CC=NO + CCC	exchange of groups with methane	15.5	9.2	-1.6
CC(C)C=NO + [H][H] ⇌ CC(C)CNO	hydrogenation of the C=N bond	-58.2	-21.6	3.8
CC(C)C=NO + ClCl ⇌ CC(C=NO)CCl + Cl	chlorination of a saturated carbon	-117.5	-115.0	20.2
C#CCC(N)CN(C)C + C ⇌ C#CCC + CN(C)CCN	exchange of groups with methane	29.1	19.4	-3.4
C#CCC(N)CN(C)C + C ⇌ C#CCC(C)N + CN(C)C	exchange of groups with methane	18.1	12.4	-2.2
C#CCC(N)CN(C)C + [H][H] ⇌ C=CCC(N)CN(C)C	hydrogenation of the C#C bond to C=C	-164.1	-127.3	22.3
C#CCC(N)CN(C)C + ClCl ⇌ C#CCC(N)(Cl)CN(C)C + Cl	chlorination of a saturated carbon	-141.9	-137.7	24.1
NCCC(=O)OCBr + C ⇌ CCCN + O=COCBr	exchange of groups with methane	57.7	46.7	-8.2
NCCC(=O)OCBr + Cl ⇌ NCCC(=O)OCCl + Br	exchange of bromine for chlorine	6.2	6.0	-1.0
NCCC(=O)OCBr + O ⇌ NCCC(=O)O + OCBr	hydrolysis of the C(=O)-O bond	3.5	-2.7	0.5
NCCC(=O)OCBr + C ⇌ CCC(=O)OCBr + CN	exchange of groups with methane	31.5	20.1	-3.5
CC(C)(CN)CF + C ⇌ CC + CC(CN)CF	exchange of groups with methane	23.7	17.6	-3.1
CC(C)(CN)CF + ClCl ⇌ CC(CN)(CF)CCl + Cl	chlorination of a saturated carbon	-119.7	-116.9	20.5
CC(C)(CN)CF + C ⇌ CC(C)CF + CCN	exchange of groups with methane	24.0	13.3	-2.3
CC(C)(CN)CF + ClCl ⇌ CC(C)(CN)C(F)Cl + Cl	chlorination of a saturated carbon	-132.2	-128.8	22.6
C=CCCC(=O)N=[N+]=[N-] + Br ⇌ CC(Br)CCC(=O)N=[N+]=[N-]	addition of hydrogen bromide to the C=C bond	-86.7	-39.5	6.9
C=CCCC(=O)N=[N+]=[N-] + ClCl ⇌ C=CCC(Cl)C(=O)N=[N+]=[N-] + Cl	chlorination of a saturated carbon	-109.1	-106.8	18.7
C=CCCC(=O)N=[N+]=[N-] + BrBr ⇌ [N-]=[N+]=NC(=O)CCC(Br)CBr	addition of bromine to the C=C bond	-126.4	-76.4	13.4
C=CCCC(=O)N=[N+]=[N-] + O ⇌ [N-]=[N+]=NC(=O)CCCCO	addition of water to the C=C bond	-36.9	9.6	-1.7
Cc1nc(CN)cs1 + ClCl ⇌ NCc1csc(CCl)n1 + Cl	chlorination of a saturated carbon	-105.3	-101.2	17.7
Cc1nc(CN)cs1 + C ⇌ CN + Cc1csc(C)n1	exchange of groups with methane	18.3	10.1	-1.8
Cc1nc(CN)cs1 + ClCl ⇌ Cc1nc(C(N)Cl)cs1 + Cl	chlorination of a saturated carbon	-142.1	-138.7	24.3
Cc1nc(CN)cs1 + ClCl ⇌ Cc1nc(CN)c(Cl)s1 + Cl	chlorination of the aromatic ring	-100.5	-98.9	17.3
OCCc1cncnn1 + C ⇌ CCc1cncnn1 + CO	exchange of groups with methane	31.4	19.9	-3.5
OCCc1cncnn1 + ClCl ⇌ OCC(Cl)c1cncnn1 + Cl	chlorination of a saturated carbon	-117.3	-114.5	20.1
OCCc1cncnn1 + O[N+](=O)[O-] ⇌ O=[N+]([O-])c1ncnnc1CCO + O	nitration of the aromatic ring with nitric acid	-95.4	-90.9	15.9
OCCc1cncnn1 ⇌ O=CCc1cncnn1 + [H][H]	loss of hydrogen from the alcohol	83.6	44.7	-7.8
COCCc1nnon1 + ClCl ⇌ ClCOCCc1nnon1 + Cl	chlorination of a saturated carbon	-133.4	-129.7	22.7
COCCc1nnon1 + ClCl ⇌ COCC(Cl)c1nnon1 + Cl	chlorination of a saturated carbon	-106.9	-104.8	18.4
COCCc1nnon1 + C ⇌ CCOC + Cc1nnon1	exchange of groups with methane	7.8	-1.3	0.2
COCCc1nnon1 + C ⇌ CCc1nnon1 + COC	exchange of groups with methane	22.0	15.1	-2.6
OC1NCCS1 + ClCl ⇌ OC1NC(Cl)CS1 + Cl	chlorination of a saturated carbon	-147.7	-144.3	25.3
OC1NCCS1 + OO ⇌ O=S1CCNC1O + O	oxidation of the sulfur atom with hydrogen peroxide	-226.7	-219.7	38.5
OC1NCCS1 ⇌ O=C1NCCS1 + [H][H]	loss of hydrogen from the alcohol	-9.4	-45.4	8.0
OC1NCCS1 + ClCl ⇌ OC1(Cl)NCCS1 + Cl	chlorination of a saturated carbon	-128.6	-125.9	22.1
CC(C)COCS + ClCl ⇌ CC(C)(Cl)COCS + Cl	chlorination of a saturated carbon	-138.1	-134.0	23.5
CC(C)COCS + ClCl ⇌ CC(C)C(Cl)OCS + Cl	chlorination of a saturated carbon	-144.3	-140.2	24.6
CC(C)COCS + C ⇌ CCC + CCOCS	exchange of groups with methane	18.5	10.4	-1.8
FCC=CC[SiH3] + C ⇌ CC=CCF + C[SiH3]	exchange of groups with methane	2.3	-2.3	0.4
FCC=CC[SiH3] + Cl ⇌ FCC(Cl)CC[SiH3]	addition of hydrogen chloride to the C=C bond	-61.8	-16.1	2.8
FCC=CC[SiH3] + ClCl ⇌ FCC=CC([SiH3])Cl + Cl	chlorination of a saturated carbon	-112.4	-108.9	19.1
FCC=CC[SiH3] + [H][H] ⇌ FCCCC[SiH3]	hydrogenation of the C=C bond	-118.3	-81.9	14.4
ONc1ncn[nH]1 + ClCl ⇌ ONc1nc(Cl)n[nH]1 + Cl	chlorination of the aromatic ring	-112.4	-110.3	19.3
ONc1ncn[nH]1 + O[N+](=O)[O-] ⇌ O=[N+]([O-])c1n[nH]c(NO)n1 + O	nitration of the aromatic ring with nitric acid	-92.9	-87.8	15.4